Bonds broken and formed, computed (isolated molecules, 298.15 K, bond dissociation enthalpies in kcal/mol, from a machine-learned potential, ±0.5 kcal/mol):

C#CC(C)CCCl + OO → C#CC(C)O + OCCCl: ΔH -49.2 kcal/mol
  broken: C-C in C#CC(C)CCCl 78.0, O-O in OO 50.1
  formed: C-O in C#CC(C)O 82.4, C-O in OCCCl 94.9

N#CC(N)C(=O)NCCl + Br → NC(Br)C(=O)NCCl + C#N: ΔH 4.1 kcal/mol
  broken: C-C in N#CC(N)C(=O)NCCl 98.2, Br-H in Br 87.2
  formed: C-Br in NC(Br)C(=O)NCCl 55.0, C-H in C#N 126.3

CC(=O)Oc1cccc(OCN)c1 + O → CO + NCOc1cccc(OC=O)c1: ΔH 23.1 kcal/mol
  broken: C-C in CC(=O)Oc1cccc(OCN)c1 93.5, O-H in O 118.6
  formed: C-O in CO 91.8, C-H in NCOc1cccc(OC=O)c1 97.2